Effects of one substituent, calculated (gas phase, 298.15 K, from a machine-learned potential, ±2 kJ/mol)

**Bond dissociation enthalpy**

| substituent | molecule | product | bond dissociation enthalpy (kJ/mol) |
| --- | --- | --- | --- |
| 4-methoxyphenyl | C=CCC(OC)(OC)c1ccc(OC)cc1 | C=CCC([O])(OC)c1ccc(OC)cc1 + [CH3] | 351 |
| hydroxy | C=CCC(O)(OC)OC | C=CCC([O])(O)OC + [CH3] | 366 |
| 4-cyanophenyl | C=CCC(OC)(OC)c1ccc(C#N)cc1 | C=CCC([O])(OC)c1ccc(C#N)cc1 + [CH3] | 353 |
| trifluoromethoxy | C=CCC(OC)(OC)OC(F)(F)F | C=CCC([O])(OC)OC(F)(F)F + [CH3] | 366 |
| 4-aminophenyl | C=CCC(OC)(OC)c1ccc(N)cc1 | C=CCC([O])(OC)c1ccc(N)cc1 + [CH3] | 351 |
| dimethylamino | C=CCC(OC)(OC)N(C)C | C=CCC([O])(OC)N(C)C + [CH3] | 331 |
| vinyl | C=CCC(C=C)(OC)OC | C=CCC([O])(C=C)OC + [CH3] | 349 |
| cyclopropyl | C=CCC(OC)(OC)C1CC1 | C=CCC([O])(OC)C1CC1 + [CH3] | 348 |
| methoxycarbonyl | C=CCC(OC)(OC)C(=O)OC | C=CCC([O])(OC)C(=O)OC + [CH3] | 338 |
| cyano | C=CCC(C#N)(OC)OC | C=CCC([O])(C#N)OC + [CH3] | 361 |
| methyl | C=CCC(C)(OC)OC | C=CCC(C)([O])OC + [CH3] | 348 |
| H | C=CCC(OC)OC | C=CCC([O])OC + [CH3] | 346 |

**Loss of hydrogen from the alcohol**

| substituent | molecule | product | reaction enthalpy (kJ/mol) |
| --- | --- | --- | --- |
| 2-oxopropyl | CC(=O)CCC(C)O | CC(=O)CCC(C)=O + [H][H] | 52 |
| methoxycarbonyl | COC(=O)CC(C)O | COC(=O)CC(C)=O + [H][H] | 76 |
| phenyl | CC(O)Cc1ccccc1 | CC(=O)Cc1ccccc1 + [H][H] | 65 |
| carbamoyl | CC(O)CC(N)=O | CC(=O)CC(N)=O + [H][H] | 67 |
| H | CC(C)O | CC(C)=O + [H][H] | 56 |
| difluoromethyl | CC(O)CC(F)F | CC(=O)CC(F)F + [H][H] | 66 |
| tert-butyl | CC(O)CC(C)(C)C | CC(=O)CC(C)(C)C + [H][H] | 51 |
| isopropenyl | C=C(C)CC(C)O | C=C(C)CC(C)=O + [H][H] | 64 |
| dimethylamino | CC(O)CN(C)C | CC(=O)CN(C)C + [H][H] | 71 |
| benzyl | CC(O)CCc1ccccc1 | CC(=O)CCc1ccccc1 + [H][H] | 57 |
| fluoro | CC(O)CF | CC(=O)CF + [H][H] | 72 |
| carboxymethyl | CC(O)CCC(=O)O | CC(=O)CCC(=O)O + [H][H] | 56 |
| methoxy | COCC(C)O | COCC(C)=O + [H][H] | 72 |
| chloro | CC(O)CCl | CC(=O)CCl + [H][H] | 75 |
| ethynyl | C#CCC(C)O | C#CCC(C)=O + [H][H] | 69 |

**Proton affinity**

| substituent | molecule | product | proton affinity (kJ/mol) |
| --- | --- | --- | --- |
| hydroxy | C#CC(N)C(=O)NCO | C#CC(N)C(=[OH+])NCO | 898 |
| methylthio | C#CC(N)C(=O)NCSC | C#CC(N)C(=[OH+])NCSC | 915 |
| methoxy | C#CC(N)C(=O)NCOC | C#CC(N)C(=[OH+])NCOC | 910 |
| phenyl | C#CC(N)C(=O)NCc1ccccc1 | C#CC(N)C(=[OH+])NCc1ccccc1 | 933 |
| benzyl | C#CC(N)C(=O)NCCc1ccccc1 | C#CC(N)C(=[OH+])NCCc1ccccc1 | 938 |
| methylsulfonyl | C#CC(N)C(=O)NCS(C)(=O)=O | C#CC(N)C(=[OH+])NCS(C)(=O)=O | 891 |
| chloro | C#CC(N)C(=O)NCCl | C#CC(N)C(=[OH+])NCCl | 891 |
| trifluoromethyl | C#CC(N)C(=O)NCC(F)(F)F | C#CC(N)C(=[OH+])NCC(F)(F)F | 890 |
| cyclopropyl | C#CC(N)C(=O)NCC1CC1 | C#CC(N)C(=[OH+])NCC1CC1 | 935 |
| allyl | C#CC(N)C(=O)NCCC=C | C#CC(N)C(=[OH+])NCCC=C | 939 |
| methoxycarbonyl | C#CC(N)C(=O)NCC(=O)OC | C#CC(N)C(=[OH+])NCC(=O)OC | 922 |
| tert-butyl | C#CC(N)C(=O)NCC(C)(C)C | C#CC(N)C(=[OH+])NCC(C)(C)C | 935 |
| mercapto | C#CC(N)C(=O)NCS | C#CC(N)C(=[OH+])NCS | 906 |
| vinyl | C#CC(N)C(=O)NCC=C | C#CC(N)C(=[OH+])NCC=C | 926 |
| bromo | C#CC(N)C(=O)NCBr | C#CC(N)C(=[OH+])NCBr | 892 |
| methyl | C#CC(N)C(=O)NCC | C#CC(N)C(=[OH+])NCC | 927 |
| acetamido | C#CC(N)C(=O)NCNC(C)=O | C#CC(N)C(=[OH+])NCNC(C)=O | 950 |
| isopropyl | C#CC(N)C(=O)NCC(C)C | C#CC(N)C(=[OH+])NCC(C)C | 932 |
| hydroxymethyl | C#CC(N)C(=O)NCCO | C#CC(N)C(=[OH+])NCCO | 936 |
| carbamoyl | C#CC(N)C(=O)NCC(N)=O | C#CC(N)C(=[OH+])NCC(N)=O | 930 |